Conformers of COc1cccc(/C=C\CCN)c1, calculated (gas phase, atoms numbered as in the SMILES, hydrogens last, machine-learned potential, ±0.004 eV):

conformer: shape | relative energy (eV)
1: C1-O2-C3-C4 179°; C6-C7-C8-C9 41°; C8-C9-C10-C11 -115°; C9-C10-C11-N12 64°; C10-C11-N12-H26 -64° | 0.000
2: C1-O2-C3-C4 -180°; C6-C7-C8-C9 -48°; C8-C9-C10-C11 -111°; C9-C10-C11-N12 66°; C10-C11-N12-H26 -55° | 0.031
3: C1-O2-C3-C4 -179°; C6-C7-C8-C9 51°; C8-C9-C10-C11 108°; C9-C10-C11-N12 -65°; C10-C11-N12-H26 -61° | 0.032
4: C1-O2-C3-C4 1°; C6-C7-C8-C9 -52°; C8-C9-C10-C11 -105°; C9-C10-C11-N12 65°; C10-C11-N12-H26 60° | 0.036
5: C1-O2-C3-C4 1°; C6-C7-C8-C9 41°; C8-C9-C10-C11 129°; C9-C10-C11-N12 -68°; C10-C11-N12-H26 57° | 0.049